Relaxed molecules, calculated positions (Å). Atoms in the order of the SMILES, hydrogens last

atom x y z
C1 2.325 -0.577 -0.037
C2 1.097 -1.065 -0.201
C3 -0.130 -0.454 0.386
C4 0.010 0.937 1.036
O5 0.652 1.406 1.932
N6 -0.895 1.480 0.157
C7 -1.092 0.267 -0.621
C8 -2.470 -0.227 -0.654
N9 -3.553 -0.630 -0.680
H10 2.508 0.300 0.567
H11 3.175 -1.064 -0.492
H12 0.945 -1.963 -0.788
H13 -0.673 -1.151 1.023
H14 -1.204 2.426 0.005
H15 -0.694 0.315 -1.634

SMILES: C=C[C@H]1C(=O)N[C@@H]1C#N

atom x y z
C1 -2.027 -2.306 -0.623
C2 -1.190 -1.614 0.418
O3 -1.167 -1.979 1.578
C4 -0.386 -0.461 -0.047
C5 0.959 -0.264 0.629
C6 2.063 0.295 -0.156
C7 1.989 1.525 -0.699
C8 0.886 2.415 -0.396
C9 -0.103 2.042 0.440
C10 -0.200 0.670 0.947
H11 -1.385 -2.684 -1.420
H12 -2.715 -1.592 -1.078
H13 -2.581 -3.122 -0.172
H14 -0.450 -0.185 -1.090
H15 1.183 -1.026 1.363
H16 2.956 -0.304 -0.275
H17 2.808 1.900 -1.296
H18 0.915 3.427 -0.776
H19 -0.843 2.759 0.769
H20 -0.714 0.502 1.884

SMILES: CC(=O)[C@@H]1[C@H]2C=CC=C[C@H]21